Calculated geometry (isolated molecules, Å, at the energy minimum)

**OC[C@@H](NO)c1ccccc1, C8H11NO2**

22
OC[C@@H](NO)c1ccccc1
C 0.364 -1.031 0.601
H 0.658 -3.996 -0.595
H 0.396 2.813 -2.038
H -1.986 0.102 1.333
H -3.009 2.182 0.478
C -1.470 0.691 0.585
H -0.136 -1.336 1.526
H 2.398 0.655 1.711
O 0.670 -3.329 0.093
H 0.678 -1.836 -1.358
H -1.819 3.544 -1.210
H 2.147 -1.828 1.054
C -1.376 2.630 -0.840
C -0.228 0.269 0.120
H 1.411 0.723 -1.180
C 0.155 -2.116 -0.440
C -2.045 1.864 0.107
H -0.913 -2.198 -0.654
N 1.802 -0.906 0.814
O 1.995 -0.157 2.025
C -0.131 2.219 -1.304
C 0.439 1.043 -0.829

Rotational constants (GHz): 1.912, 0.692, 0.623

**CC(C)c1cc(/C=C\c2ccccc2)c2c(c1)CCC2, C20H22**

42
CC(C)c1cc(/C=C\c2ccccc2)c2c(c1)CCC2
C 0.735 -0.692 -2.516
C 0.620 2.996 3.749
H 2.843 1.436 3.172
H -1.938 -3.455 0.813
H 1.525 -3.673 -3.929
C 1.264 2.703 2.395
C 0.509 1.626 1.650
C 2.737 2.338 2.568
C -0.533 -0.493 -3.071
H -1.081 -2.074 -0.988
H 0.848 0.089 3.127
H -2.023 2.238 -1.550
C 0.394 0.334 2.174
H 1.135 3.816 4.251
H -0.702 -3.319 -4.956
C 0.953 -2.787 -3.694
H 0.672 2.122 4.399
H -0.777 -2.177 2.945
H 1.144 0.047 -1.842
C -0.331 -0.623 1.485
H -0.429 3.266 3.634
C -1.346 0.691 -2.756
H -2.628 -1.288 -0.723
H -2.000 -1.290 -4.418
H -0.021 2.908 0.024
C -1.434 1.328 -1.577
C -1.846 -2.391 1.025
C -1.027 -1.445 -3.968
C -0.612 -2.051 1.875
H 1.209 3.611 1.791
H 3.212 2.155 1.605
H 0.234 -2.685 1.595
H -1.927 1.089 -3.580
H -2.743 -2.074 1.558
C -0.935 -0.333 0.258
C -0.297 -2.588 -4.270
H 3.274 3.143 3.071
H 2.448 -1.970 -2.388
C -1.682 -1.542 -0.246
C -0.101 1.907 0.431
C -0.810 0.940 -0.298
C 1.469 -1.831 -2.824

Rotational constants (GHz): 0.606, 0.208, 0.193

**CC(=O)CNc1cc(S(C)(=O)=O)ccc1CSc1ccccn1, C16H18N2O3S2**

41
CC(=O)CNc1cc(S(C)(=O)=O)ccc1CSc1ccccn1
O -0.280 3.704 -2.197
H 0.078 -2.460 2.645
H 2.701 4.519 -1.526
N -2.293 -2.496 -1.408
C 1.009 -0.597 2.128
H 1.785 1.267 1.449
C -0.005 -1.541 2.083
O 3.486 -0.057 2.701
S 2.403 -0.872 3.171
C 0.956 0.579 1.389
C -2.431 0.155 -0.285
C -1.484 -4.284 -2.794
C -0.147 0.835 0.570
H 1.656 0.841 4.608
H 2.719 -0.354 5.407
H -3.214 -0.555 -0.037
H 1.556 5.645 -0.813
O 2.574 -2.286 3.336
S -2.164 0.090 -2.083
C -1.056 -3.367 -3.750
C 1.881 -0.214 4.728
C -1.243 -2.018 -3.515
N -0.243 2.006 -0.158
H 1.012 -0.768 5.072
C 0.672 3.824 -1.460
H 1.818 2.285 -0.572
C -2.087 -3.798 -1.646
C 0.906 2.849 -0.324
H -0.909 -1.268 -4.218
C -1.873 -1.634 -2.327
C -1.108 -1.274 1.278
H 1.130 3.412 0.586
H -0.786 1.955 -1.009
H -1.349 -5.347 -2.931
H -2.428 -4.475 -0.873
C 1.691 4.918 -1.614
H 1.561 5.410 -2.573
H -0.573 -3.701 -4.658
C -1.202 -0.106 0.531
H -1.915 -1.990 1.209
H -2.803 1.168 -0.119

Rotational constants (GHz): 0.226, 0.163, 0.108